Calculated geometry and vibrations (isolated molecules, Å, at the energy minimum):

**COc1ccc(/C=C(\C2CC2)[N+](=O)[O-])cc1, C12H13NO3**

29
COc1ccc(/C=C(\C2CC2)[N+](=O)[O-])cc1
C 3.36 -2.13 3.07
O 3.27 -1.05 2.15
C 2.16 -1.01 1.37
C 1.12 -1.93 1.42
C 0.03 -1.78 0.56
C -0.06 -0.71 -0.33
C -1.23 -0.64 -1.19
C -1.76 0.45 -1.78
C -1.41 1.87 -1.64
C -1.16 2.43 -0.27
C -2.42 2.78 -1.00
N -2.88 0.19 -2.71
O -3.17 1.10 -3.47
O -3.44 -0.90 -2.69
C 1.01 0.20 -0.37
C 2.10 0.05 0.46
H 3.37 -3.09 2.55
H 4.30 -1.98 3.59
H 2.54 -2.10 3.79
H 1.14 -2.77 2.10
H -0.77 -2.51 0.60
H -1.74 -1.57 -1.38
H -0.85 2.30 -2.46
H -0.39 3.19 -0.18
H -1.23 1.75 0.56
H -3.33 2.33 -0.65
H -2.52 3.77 -1.42
H 0.99 1.01 -1.08
H 2.93 0.74 0.42

Harmonic vibrations (cm^-1): 31, 54, 54, 89, 97, 114, 170, 178, 229, 233, 240, 274, 343, 388, 397, 427, 463, 508, 527, 555, 571, 643, 721, 746, 757, 759, 796, 823, 826, 841, 850, 881, 930, 942, 948, 969, 984, 1030, 1043, 1066, 1080, 1091, 1126, 1134, 1135, 1182, 1198, 1202, 1213, 1226, 1247, 1294, 1332, 1339, 1353, 1368, 1434, 1456, 1473, 1480, 1508, 1515, 1517, 1555, 1581, 1618, 1658, 1704, 3026, 3097, 3148, 3153, 3163, 3166, 3179, 3182, 3201, 3219, 3224, 3236, 3250
Zero-point energy: 145.5 kcal/mol
Entropy at 298.15 K (vibrations below 60 cm^-1 counted as 60): 509.1 J/(mol K)
Rotational constants (GHz): 1.329, 0.244, 0.218

**O=C=C(CCCl)c1ccc(Cl)cc1, C10H8Cl2O**

21
O=C=C(CCCl)c1ccc(Cl)cc1
O -1.03 3.49 -0.19
C -0.96 2.34 -0.03
C -0.90 1.03 0.15
C -1.96 0.39 1.01
C -1.39 -0.03 2.36
Cl -2.62 -0.92 3.29
C 0.19 0.26 -0.48
C 1.26 0.90 -1.13
C 2.26 0.17 -1.74
C 2.22 -1.22 -1.70
Cl 3.48 -2.14 -2.46
C 1.18 -1.88 -1.07
C 0.17 -1.14 -0.46
H -2.79 1.08 1.17
H -2.38 -0.48 0.50
H -1.10 0.83 2.95
H -0.54 -0.70 2.24
H 1.31 1.98 -1.15
H 3.08 0.67 -2.24
H 1.15 -2.96 -1.05
H -0.64 -1.67 0.02

Harmonic vibrations (cm^-1): 31, 42, 63, 103, 109, 146, 205, 252, 270, 312, 367, 400, 415, 431, 503, 550, 573, 642, 697, 719, 756, 772, 797, 834, 840, 959, 976, 981, 1030, 1056, 1063, 1126, 1133, 1164, 1209, 1264, 1275, 1298, 1309, 1336, 1360, 1404, 1449, 1494, 1503, 1536, 1612, 1645, 2168, 3056, 3096, 3105, 3159, 3169, 3192, 3212, 3214
Zero-point energy: 96.3 kcal/mol
Entropy at 298.15 K (vibrations below 60 cm^-1 counted as 60): 472.6 J/(mol K)
Rotational constants (GHz): 0.926, 0.282, 0.221

**COCOC(=S)CCCO, C6H12O3S**

22
COCOC(=S)CCCO
C -1.26 2.46 1.75
O -1.95 2.45 0.51
C -1.21 1.91 -0.51
O -1.13 0.48 -0.29
C -0.43 -0.24 -1.15
S 0.35 0.35 -2.47
C -0.39 -1.68 -0.73
C 0.58 -1.91 0.43
C 1.99 -1.43 0.13
O 2.51 -1.98 -1.07
H -1.10 1.44 2.12
H -0.29 2.95 1.65
H -1.88 3.01 2.45
H -0.19 2.30 -0.55
H -1.73 2.09 -1.45
H -1.40 -1.98 -0.43
H -0.09 -2.28 -1.58
H 0.60 -2.97 0.65
H 0.22 -1.39 1.33
H 2.02 -0.33 0.09
H 2.66 -1.74 0.93
H 2.12 -1.49 -1.80

Harmonic vibrations (cm^-1): 22, 63, 77, 93, 141, 159, 180, 209, 227, 331, 341, 418, 465, 493, 504, 539, 663, 769, 799, 870, 937, 979, 990, 1029, 1090, 1109, 1123, 1170, 1184, 1195, 1207, 1236, 1269, 1289, 1310, 1331, 1370, 1384, 1412, 1424, 1435, 1480, 1483, 1494, 1500, 1513, 1515, 1520, 3014, 3023, 3035, 3044, 3068, 3093, 3098, 3103, 3141, 3144, 3162, 3767
Zero-point energy: 115.9 kcal/mol
Entropy at 298.15 K (vibrations below 60 cm^-1 counted as 60): 451.5 J/(mol K)
Rotational constants (GHz): 1.675, 0.649, 0.548

**CO[C@H]1CCC[C@@H]1S(N)(=O)=O, C6H13NO3S**

24
CO[C@H]1CCC[C@@H]1S(N)(=O)=O
C -1.88 -0.62 2.05
O -1.36 -1.32 0.94
C -0.05 -0.90 0.60
C 0.53 -1.92 -0.38
C 0.03 -1.45 -1.74
C 0.25 0.06 -1.67
C -0.11 0.42 -0.22
S 0.98 1.62 0.50
N 0.87 2.90 -0.53
O 0.42 2.02 1.75
O 2.32 1.11 0.41
H -2.88 -1.00 2.22
H -1.26 -0.80 2.94
H -1.91 0.46 1.87
H 0.55 -0.80 1.51
H 0.24 -2.93 -0.11
H 1.62 -1.84 -0.34
H 0.56 -1.91 -2.57
H -1.03 -1.67 -1.84
H 1.31 0.28 -1.85
H -0.34 0.63 -2.38
H -1.10 0.85 -0.14
H 0.49 3.71 -0.05
H 1.75 3.09 -0.98

Harmonic vibrations (cm^-1): 46, 60, 124, 139, 173, 185, 202, 246, 280, 308, 375, 386, 416, 452, 516, 558, 577, 639, 670, 835, 848, 879, 908, 932, 943, 957, 974, 1046, 1080, 1089, 1113, 1138, 1165, 1182, 1189, 1213, 1221, 1245, 1269, 1309, 1318, 1344, 1358, 1370, 1397, 1404, 1481, 1486, 1495, 1501, 1510, 1516, 1592, 3009, 3033, 3058, 3059, 3063, 3069, 3098, 3117, 3128, 3133, 3145, 3539, 3651
Zero-point energy: 126.9 kcal/mol
Entropy at 298.15 K (vibrations below 60 cm^-1 counted as 60): 444.4 J/(mol K)
Rotational constants (GHz): 1.383, 0.848, 0.642

**COC(=O)[C@H](C[SiH3])C(=O)O, C5H10O4Si**

20
COC(=O)[C@H](C[SiH3])C(=O)O
C 3.12 -0.38 -1.13
O 2.02 -0.38 -0.21
C 1.04 0.47 -0.50
O 1.07 1.20 -1.47
C -0.11 0.35 0.47
C -1.03 -0.80 0.01
Si -2.46 -1.20 1.17
C -0.95 1.61 0.64
O -1.65 1.73 1.61
O -0.93 2.52 -0.34
H 3.57 0.61 -1.17
H 3.82 -1.10 -0.73
H 2.78 -0.67 -2.12
H 0.29 0.11 1.45
H -1.41 -0.58 -0.99
H -0.42 -1.71 -0.08
H -2.95 -2.54 0.77
H -3.57 -0.24 1.05
H -1.97 -1.27 2.56
H -0.27 2.24 -1.00

Harmonic vibrations (cm^-1): 31, 76, 78, 107, 150, 166, 194, 212, 248, 271, 349, 387, 412, 525, 596, 647, 706, 733, 772, 802, 830, 839, 919, 944, 954, 960, 977, 1038, 1052, 1152, 1186, 1208, 1223, 1262, 1290, 1321, 1398, 1457, 1466, 1486, 1498, 1507, 1751, 1829, 2241, 2268, 2292, 3035, 3073, 3086, 3107, 3160, 3193, 3504
Zero-point energy: 94.3 kcal/mol
Entropy at 298.15 K (vibrations below 60 cm^-1 counted as 60): 448.2 J/(mol K)
Rotational constants (GHz): 1.639, 0.747, 0.570

**N#Cc1snc(/N=C(/N)n2nnc([N+](=O)[O-])n2)c1NN, C6H5N11O2S**

25
N#Cc1snc(/N=C(/N)n2nnc([N+](=O)[O-])n2)c1NN
N -3.28 -1.27 3.66
C -2.48 -0.75 3.01
C -1.51 -0.09 2.21
S -1.79 1.49 1.56
N -0.35 1.57 0.78
C 0.32 0.46 0.96
N 1.61 0.27 0.46
C 1.93 0.57 -0.72
N 3.20 0.59 -1.18
N 0.99 0.86 -1.77
N 1.27 1.71 -2.77
N 0.22 1.73 -3.53
C -0.65 0.87 -2.95
N -1.96 0.58 -3.50
O -2.66 -0.17 -2.85
O -2.24 1.12 -4.56
N -0.20 0.31 -1.85
C -0.28 -0.54 1.78
N 0.33 -1.75 2.01
N -0.01 -2.53 3.13
H 3.92 0.64 -0.49
H 3.38 1.00 -2.08
H 1.32 -1.74 1.83
H -0.19 -1.93 3.93
H -0.86 -3.03 2.93

Harmonic vibrations (cm^-1): 16, 22, 36, 43, 66, 92, 111, 136, 139, 152, 198, 240, 250, 278, 304, 318, 344, 356, 393, 413, 447, 459, 490, 502, 512, 558, 559, 586, 597, 656, 659, 672, 695, 717, 741, 772, 792, 847, 890, 935, 999, 1025, 1057, 1078, 1160, 1193, 1195, 1281, 1294, 1318, 1338, 1343, 1405, 1426, 1434, 1481, 1524, 1538, 1619, 1625, 1635, 1693, 1765, 2266, 3466, 3572, 3593, 3597, 3726
Zero-point energy: 98.1 kcal/mol
Entropy at 298.15 K (vibrations below 60 cm^-1 counted as 60): 575.5 J/(mol K)
Rotational constants (GHz): 0.476, 0.223, 0.178